Electron affinities of radicals, computed (isolated molecules, 298.15 K, from a machine-learned potential, ±3 kJ/mol)

radical: anion | electron affinity (kJ/mol)
CCOC=C[N]Cn1nnc(CC=O)n1: CCOC=C[N-]Cn1nnc(CC=O)n1 | 150
CCOC=CNCn1nnc([CH]C=O)n1: CCOC=CNCn1nnc([CH-]C=O)n1 | 243
CCOCC(=Cc1nc([NH])co1)c1ccc(CCO)s1: CCOCC(=Cc1nc([NH-])co1)c1ccc(CCO)s1 | 179
CCOCC(=Cc1nc(N)co1)c1ccc(CC[O])s1: CCOCC(=Cc1nc(N)co1)c1ccc(CC[O-])s1 | 220
CCO[CH]C(=O)NC1CC(OC)C(C)(NCc2cncnn2)C1: CCO[CH-]C(=O)NC1CC(OC)C(C)(NCc2cncnn2)C1 | 127
CCOCC(=O)[N]C1CC(OC)C(C)(NCc2cncnn2)C1: CCOCC(=O)[N-]C1CC(OC)C(C)(NCc2cncnn2)C1 | 300
CCOCC(=O)NC1CC(OC)C(C)([N]Cc2cncnn2)C1: CCOCC(=O)NC1CC(OC)C(C)([N-]Cc2cncnn2)C1 | 203
CCO[CH]C(=O)NC1CC1S: CCO[CH-]C(=O)NC1CC1S | 131
CCOCC(=O)[N]C1CC1S: CCOCC(=O)[N-]C1CC1S | 275
CCOCC(=O)NC1CC1[S]: CCOCC(=O)NC1CC1[S-] | 243
CCO[CH]C(=O)c1[nH]ncc1NC(=O)c1ccccc1: CCO[CH-]C(=O)c1[nH]ncc1NC(=O)c1ccccc1 | 232
CCOCC(=O)C1=C(NC(=O)c2ccccc2)C=N[N]1: CCOCC(=O)c1[n-]ncc1NC(=O)c1ccccc1 | 332
CCOCC(=O)c1[nH]ncc1[N]C(=O)c1ccccc1: CCOCC(=O)c1[nH]ncc1[N-]C(=O)c1ccccc1 | 315